Conformers, computed (isolated molecules, atoms numbered as in the SMILES, hydrogens last, ±0.4 kJ/mol)

CC(C)(C)[C@H]1CCC[C@H](O[N+](=O)[O-])C1

conformer: shape, energy above the lowest (kJ/mol)
1: C1-C2-C5-C6 176°; C8-C9-O10-N11 162°; C9-O10-N11-O12 176°; C2 on C5 equatorial; O10 on C9 axial, 0.0
2: C1-C2-C5-C6 -63°; C8-C9-O10-N11 77°; C9-O10-N11-O12 -175°; C2 on C5 equatorial; O10 on C9 axial, 0.4
3: C1-C2-C5-C6 49°; C8-C9-O10-N11 163°; C9-O10-N11-O12 -5°, 18.0
4: C1-C2-C5-C6 -49°; C8-C9-O10-N11 77°; C9-O10-N11-O12 -175°; C2 on C5 axial; O10 on C9 equatorial, 18.3
5: C1-C2-C5-C6 -71°; C8-C9-O10-N11 71°; C9-O10-N11-O12 5°, 19.6

CC(C)(C)[C@H]1CCC[C@@H](O[N+](=O)[O-])C1

1: C1-C2-C5-C6 176°; C8-C9-O10-N11 -162°; C9-O10-N11-O12 5°; C2 on C5 equatorial; O10 on C9 equatorial, 0.0
2: C1-C2-C5-C6 58°; C8-C9-O10-N11 -78°; C9-O10-N11-O12 176°; C2 on C5 equatorial; O10 on C9 equatorial, 0.3
3: C1-C2-C5-C6 177°; C8-C9-O10-N11 66°; C9-O10-N11-O12 -180°; C2 on C5 equatorial; O10 on C9 equatorial, 13.0
4: C1-C2-C5-C6 -71°; C8-C9-O10-N11 -76°; C9-O10-N11-O12 -4°, 20.0
5: C1-C2-C5-C6 -174°; C8-C9-O10-N11 -164°; C9-O10-N11-O12 4°, 21.2

CO/C(C[C@H]1CO1)=N\CC(=O)O

1: C1-O2-C3-C4 2°; O2-C3-C4-C5 -88°; C3-C4-C5-C6 -35°; C3-N8-C9-C10 180°; N8-C9-C10-O11 -179°; hydrogen bond O12-H···N8 1.90 Å, 0.0
2: C1-O2-C3-C4 8°; O2-C3-C4-C5 86°; C3-C4-C5-C6 -152°; C3-N8-C9-C10 179°; N8-C9-C10-O11 180°; hydrogen bond O12-H···N8 1.90 Å, 0.9
3: C1-O2-C3-C4 -5°; O2-C3-C4-C5 -180°; C3-C4-C5-C6 -148°; C3-N8-C9-C10 -169°; N8-C9-C10-O11 -178°; hydrogen bond O12-H···N8 1.92 Å, 5.0
4: C1-O2-C3-C4 18°; O2-C3-C4-C5 178°; C3-C4-C5-C6 95°; C3-N8-C9-C10 72°; N8-C9-C10-O11 -6°, 8.0

NC(=O)CC(=O)Cl

1: H8-N1-C2-O3 2°; N1-C2-C4-C5 5°; C2-C4-C5-O6 -3°; hydrogen bond N1-H···O6 2.01 Å, 0.0
2: H8-N1-C2-O3 178°; N1-C2-C4-C5 55°; C2-C4-C5-O6 96°, 7.6

11
NC(=O)CC(=O)Cl conformer 1, 0.0 kJ/mol
N -0.7417 1.4991 -0.1549
C -1.1127 0.2045 -0.1197
O -2.2657 -0.1712 -0.1941
C -0.0209 -0.8538 0.0029
C 1.4109 -0.4421 0.1910
O 1.8728 0.6528 0.2191
Cl 2.4694 -1.8544 0.3830
H -1.4695 2.1873 -0.2176
H 0.2193 1.7687 -0.0473
H -0.2942 -1.5119 0.8271
H -0.0677 -1.4790 -0.8896

11
NC(=O)CC(=O)Cl conformer 2, 7.6 kJ/mol
N -0.3193 -0.9488 1.2430
C -0.5455 0.3305 0.8684
O -1.3470 1.0570 1.4130
C 0.3155 0.8566 -0.2864
C 0.2421 0.0142 -1.5286
O -0.4524 0.1845 -2.4673
Cl 1.3784 -1.3910 -1.4948
H 0.3263 -1.5403 0.7538
H -0.8808 -1.3254 1.9845
H 1.3504 0.9206 0.0442
H -0.0676 1.8421 -0.5299

NS(=O)(=O)c1cccc(CCCc2cnnc3cnsc23)c1

1: H23-N1-S2-O3 -22°; N1-S2-C5-C6 88°; C8-C9-C10-C11 -62°; C9-C10-C11-C12 -48°; C10-C11-C12-C13 -49°; hydrogen bond N1-H···N15 2.16 Å, 0.0
2: H23-N1-S2-O3 16°; N1-S2-C5-C6 -55°; C8-C9-C10-C11 67°; C9-C10-C11-C12 49°; C10-C11-C12-C13 52°; hydrogen bond N1-H···N19 2.24 Å, 3.3
3: H23-N1-S2-O3 18°; N1-S2-C5-C6 130°; C8-C9-C10-C11 -61°; C9-C10-C11-C12 -49°; C10-C11-C12-C13 -55°, 10.0
4: H23-N1-S2-O3 -135°; N1-S2-C5-C6 -91°; C8-C9-C10-C11 116°; C9-C10-C11-C12 -52°; C10-C11-C12-C13 -55°, 18.1

CO[C@H]1CCc2c(Cl)ncnc21

1: C1-O2-C3-C4 174°, 0.0
2: C1-O2-C3-C4 163°, 2.4
3: C1-O2-C3-C4 84°, 6.8
4: C1-O2-C3-C4 74°, 9.2
5: C1-O2-C3-C4 -61°, 10.7